C58 fullerenes with a closed shell (±17 kJ/mol), calculated

cage	pairs of pentagons that share an edge	roundness (shortest over longest axis)	energy above the lowest C58 cage with a closed shell (kJ/mol)
C58 no. 1057	5	0.76	125
C58 no. 910	6	0.83	164
C58 no. 1194	6	0.89	192
C58 no. 592	6	0.74	222
C58 no. 1091	6	0.74	234
C58 no. 624	7	0.83	251
C58 no. 551	7	0.74	263
C58 no. 1025	7	0.78	266
C58 no. 452	7	0.71	275
C58 no. 1048	7	0.75	279
C58 no. 894	7	0.73	279
C58 no. 1071	7	0.76	289
C58 no. 552	7	0.75	293
C58 no. 1121	7	0.79	298
C58 no. 1028	7	0.74	307
C58 no. 316	8	0.73	339
C58 no. 409	8	0.70	342
C58 no. 613	8	0.77	358
C58 no. 957	8	0.75	388
C58 no. 447	9	0.72	422
C58 no. 476	9	0.72	449
C58 no. 503	9	0.73	456
C58 no. 666	9	0.78	457
C58 no. 784	8	0.62	460
C58 no. 1012	8	0.70	460
C58 no. 114	9	0.61	475
C58 no. 130	10	0.64	526
C58 no. 361	10	0.66	577
C58 no. 461	10	0.66	610
C58 no. 35	12	0.53	746